Calculated acidities (gas phase, 298.15 K, ±0.02 eV):

CC(=O)CC=CCS(C)(=O)=O

ion formed: atom, deprotonation enthalpy (eV)
CC(=O)[CH-]C=CCS(C)(=O)=O: C, 14.785
CC(=O)CC=C[CH-]S(C)(=O)=O: C, 15.079
[CH2-]C(=O)CC=CCS(C)(=O)=O: C, 15.203
[CH2-]S(=O)(=O)CC=CCC(C)=O: C, 15.648

CC(=O)CC=CCl

CC(=O)[CH-]C=CCl: C, 15.012
[CH2-]C(=O)CC=CCl: C, 15.680